# Calculated isomers (gas phase, 298.15 K)

## C8H17NO2Si (±0.2 kcal/mol)

isomer	ΔH relative to the lowest isomer listed (kcal/mol)
C/N=C(/CC(=O)OC)[Si](C)(C)C	0.0
C/N=C(\CC(=O)OC)[Si](C)(C)C	0.6

## C9H10O2 (±0.5 kcal/mol)

isomer	ΔH relative to the lowest isomer listed (kcal/mol)
COC(=O)c1ccccc1C	0.0
C#C[C@H]1COC(=O)[C@@H]1C1CC1	62.4

## C10H7NO4 (±0.7 kcal/mol)

isomer	ΔH relative to the lowest isomer listed (kcal/mol)
O=C(O)c1cc2cccc(C(=O)O)c2[nH]1	0.0
N#Cc1ccc(C(C(=O)O)C(=O)O)cc1	21.7
N#Cc1cccc(C(=O)OCC(=O)O)c1	28.3
N#CCOC(=O)c1cccc(C(=O)O)c1	30.1
N#Cc1ccc(OC(=O)CC(=O)O)cc1	30.3
O=C(O)C=C=Cc1ccc([N+](=O)[O-])cc1	122.9
C#Cc1cccc(C(=O)OC[N+](=O)[O-])c1	135.4
C#CCOC(=O)c1cccc([N+](=O)[O-])c1	139.7

## C9H14FNO2S (±0.2 kcal/mol)

isomer	ΔH relative to the lowest isomer listed (kcal/mol)
O=C(N[C@H]1SCOC[C@H]1F)C1CCC1	0.0
O=C(N[C@H]1SCOC[C@@H]1F)C1CCC1	0.3

## C10H10BrF3O2 (±0.7 kcal/mol)

isomer	ΔH relative to the lowest isomer listed (kcal/mol)
O[C@@H](Br)[C@H](O)Cc1ccc(C(F)(F)F)cc1	0.0
CO[C@](O)(Br)Cc1ccc(C(F)(F)F)cc1	5.8
CO[C@](O)(CBr)c1ccc(C(F)(F)F)cc1	7.1
FC(F)(F)O[C@H](Br)CCOc1ccccc1	13.7
FC(F)(F)c1ccc(COCOCBr)cc1	20.9

## C11H14F3NO2 (±0.7 kcal/mol)

isomer	ΔH relative to the lowest isomer listed (kcal/mol)
N[C@](O)(CCCO)c1ccc(C(F)(F)F)cc1	0.0
NC[C@H](O)[C@@H](O)Cc1ccc(C(F)(F)F)cc1	1.9
CO[C@](O)(CN)Cc1ccc(C(F)(F)F)cc1	6.1
COC(Cc1ccc(N)cc1)(OC)C(F)(F)F	19.0